**Reaction enthalpies from bond strengths, calculated (gas phase, 298.15 K, bond dissociation enthalpies in kJ/mol, ±3 kJ/mol)**

O=CC1CC(=O)N(Cc2ccccc2)C1 + OO (hydrogen peroxide) → O=C(O)C1CC(=O)N(Cc2ccccc2)C1 + O (water); broken C-H in O=CC1CC(=O)N(Cc2ccccc2)C1 376.9, O-O in OO (hydrogen peroxide) 209.5; formed C-O in O=C(O)C1CC(=O)N(Cc2ccccc2)C1 458.6, H-O in O (water) 496.4; ΔH 586.4 - 955.0 = -368.6 kJ/mol